**Conformers (calculated, isolated molecules, atoms numbered as in the SMILES, hydrogens last, ±0.004 eV)**

COC(=O)c1ccc(N)c(S(=O)(=O)c2ncc[nH]2)c1

| conformer | shape | energy above the lowest (eV) |
| --- | --- | --- |
| 1 | C1-O2-C3-O4 1°; O2-C3-C5-C6 -179°; C7-C8-N9-H25 13°; C8-C10-S11-O12 180°; C10-S11-C14-N15 -74°; hydrogen bond N9-H···N15 2.18 Å | 0.000 |
| 2 | C1-O2-C3-O4 0°; O2-C3-C5-C6 -2°; C7-C8-N9-H25 -17°; C8-C10-S11-O12 37°; C10-S11-C14-N15 74°; hydrogen bond N9-H···O12 2.17 Å | 0.016 |
| 3 | C1-O2-C3-O4 0°; O2-C3-C5-C6 180°; C7-C8-N9-H25 -155°; C8-C10-S11-O12 -167°; C10-S11-C14-N15 60°; hydrogen bond N9-H···O13 2.01 Å | 0.043 |
| 4 | C1-O2-C3-O4 0°; O2-C3-C5-C6 180°; C7-C8-N9-H25 -147°; C8-C10-S11-O12 -168°; C10-S11-C14-N15 114°; hydrogen bond N9-H···O13 2.00 Å | 0.078 |

CC(=O)O[C@H]1CCC[C@H](N(C)C)C1

| conformer | shape | energy above the lowest (eV) |
| --- | --- | --- |
| 1 | C1-C2-O4-C5 179°; C2-O4-C5-C6 160°; C8-C9-N10-C11 -175°; O4 on C5 equatorial; N10 on C9 axial | 0.000 |
| 2 | C1-C2-O4-C5 180°; C2-O4-C5-C6 158°; C8-C9-N10-C11 -72°; O4 on C5 axial; N10 on C9 equatorial | 0.058 |
| 3 | C1-C2-O4-C5 -179°; C2-O4-C5-C6 82°; C8-C9-N10-C11 180°; O4 on C5 axial; N10 on C9 equatorial | 0.070 |
| 4 | C1-C2-O4-C5 180°; C2-O4-C5-C6 -65°; C8-C9-N10-C11 -180°; O4 on C5 equatorial; N10 on C9 axial | 0.148 |
| 5 | C1-C2-O4-C5 -179°; C2-O4-C5-C6 158°; C8-C9-N10-C11 -75°; O4 on C5 equatorial; N10 on C9 axial | 0.218 |

CC(=O)O[C@H]1CCC[C@@H](N(C)C)C1

| conformer | shape | energy above the lowest (eV) |
| --- | --- | --- |
| 1 | C1-C2-O4-C5 179°; C2-O4-C5-C6 157°; C8-C9-N10-C11 -161°; O4 on C5 equatorial; N10 on C9 equatorial | 0.000 |
| 2 | C1-C2-O4-C5 -179°; C2-O4-C5-C6 82°; C8-C9-N10-C11 -161°; O4 on C5 equatorial; N10 on C9 equatorial | 0.004 |
| 3 | C1-C2-O4-C5 180°; C2-O4-C5-C6 156°; C8-C9-N10-C11 -59°; O4 on C5 equatorial; N10 on C9 equatorial | 0.009 |
| 4 | C1-C2-O4-C5 -179°; C2-O4-C5-C6 82°; C8-C9-N10-C11 -58°; O4 on C5 equatorial; N10 on C9 equatorial | 0.013 |
| 5 | C1-C2-O4-C5 -180°; C2-O4-C5-C6 -65°; C8-C9-N10-C11 -162°; O4 on C5 equatorial; N10 on C9 equatorial | 0.115 |

C[S@](=O)[C@H](NC=O)C(=O)O

| conformer | shape | energy above the lowest (eV) |
| --- | --- | --- |
| 1 | C1-S2-C4-N5 74°; S2-C4-N5-C6 172°; C4-N5-C6-O7 16°; S2-C4-C8-O9 -21°; C4-C8-O10-H17 4°; hydrogen bond N5-H···O3 1.97 Å; hydrogen bond O10-H···O7 1.63 Å | 0.000 |
| 2 | C1-S2-C4-N5 -149°; S2-C4-N5-C6 78°; C4-N5-C6-O7 1°; S2-C4-C8-O9 106°; C4-C8-O10-H17 174° | 0.023 |
| 3 | C1-S2-C4-N5 179°; S2-C4-N5-C6 86°; C4-N5-C6-O7 3°; S2-C4-C8-O9 -134°; C4-C8-O10-H17 -18°; hydrogen bond O10-H···O3 1.68 Å | 0.043 |
| 4 | C1-S2-C4-N5 77°; S2-C4-N5-C6 172°; C4-N5-C6-O7 9°; S2-C4-C8-O9 94°; C4-C8-O10-H17 179°; hydrogen bond N5-H···O3 2.10 Å | 0.092 |
| 5 | C1-S2-C4-N5 58°; S2-C4-N5-C6 75°; C4-N5-C6-O7 -175°; S2-C4-C8-O9 108°; C4-C8-O10-H17 177° | 0.112 |

C[S@](=O)[C@@H](NC=O)C(=O)O

| conformer | shape | energy above the lowest (eV) |
| --- | --- | --- |
| 1 | C1-S2-C4-N5 -69°; S2-C4-N5-C6 -83°; C4-N5-C6-O7 10°; S2-C4-C8-O9 -131°; C4-C8-O10-H17 -13°; hydrogen bond O10-H···O3 1.70 Å | 0.000 |
| 2 | C1-S2-C4-N5 54°; S2-C4-N5-C6 -105°; C4-N5-C6-O7 7°; S2-C4-C8-O9 -116°; C4-C8-O10-H17 -177° | 0.119 |
| 3 | C1-S2-C4-N5 147°; S2-C4-N5-C6 -175°; C4-N5-C6-O7 -15°; S2-C4-C8-O9 23°; C4-C8-O10-H17 -3°; hydrogen bond N5-H···O3 2.04 Å; hydrogen bond O10-H···O7 1.65 Å | 0.156 |
| 4 | C1-S2-C4-N5 69°; S2-C4-N5-C6 -110°; C4-N5-C6-O7 -3°; S2-C4-C8-O9 67°; C4-C8-O10-H17 178° | 0.178 |
| 5 | C1-S2-C4-N5 -71°; S2-C4-N5-C6 -89°; C4-N5-C6-O7 6°; S2-C4-C8-O9 -101°; C4-C8-O10-H17 -176° | 0.229 |

C(#CC1CCCC1)c1ccccc1

| conformer | shape | energy above the lowest (eV) |
| --- | --- | --- |
| 1 | differs in other angles | 0.000 |
| 2 | differs in other angles | 0.000 |
| 3 | differs in other angles | 0.000 |
| 4 | differs in other angles | 0.022 |